Proton affinities of NCc1cccc(C(=O)NC[N+](=O)[O-])c1 (calculated, gas phase, 298.15 K, ±0.03 eV)

ion formed: atom; proton affinity (eV)
[NH3+]Cc1cccc(C(=O)NC[N+](=O)[O-])c1: N; 9.411
NCc1cccc(C(=[OH+])NC[N+](=O)[O-])c1: O; 9.052